**Reaction thermochemistry, computed (gas phase, 298.15 K, ±0.5 to 1 kcal/mol)**

| reaction | reaction enthalpy (kcal/mol) | ΔG (kcal/mol) |
| --- | --- | --- |
| CC(=O)Nc1scnc1N(CC#N)COCF + O[N+](=O)[O-] -> CC(=O)Nc1sc([N+](=O)[O-])nc1N(CC#N)COCF + O | -24.4 | -23.0 |
| CC(=O)Nc1scnc1N(CC#N)COCF + C -> CC + N#CCN(COCF)c1ncsc1NC=O | 11.8 | 11.1 |
| CC(=O)Nc1scnc1N(CC#N)COCF + O -> CC(=O)O + N#CCN(COCF)c1ncsc1N | 5.6 | 4.2 |
| CC(=O)Nc1scnc1N(CC#N)COCF + ClCl -> CC(=O)Nc1scnc1N(CC#N)COC(F)Cl + Cl | -28.9 | -27.6 |
| CC(=O)Nc1scnc1N(CC#N)COCF + C -> C#N + CCN(COCF)c1ncsc1NC(C)=O | 6.3 | 6.4 |
| CC(=O)Nc1scnc1N(CC#N)COCF + ClCl -> CC(=O)Nc1scnc1N(CC#N)C(Cl)OCF + Cl | -31.1 | -30.4 |
| CC(=O)Nc1scnc1N(CC#N)COCF + O -> CC(=O)Nc1scnc1N(COCF)CC(N)=O | -23.3 | -11.2 |
| CC(=O)Nc1scnc1N(CC#N)COCF + ClCl -> CC(=O)Nc1sc(Cl)nc1N(CC#N)COCF + Cl | -26.0 | -25.0 |
| FC(F)(F)c1nc(Cl)c[nH]1 + O[N+](=O)[O-] -> O=[N+]([O-])c1[nH]c(C(F)(F)F)nc1Cl + O | -22.9 | -21.4 |
| FC(F)(F)c1nc(Cl)c[nH]1 + ClCl -> FC(F)(F)c1nc(Cl)c(Cl)[nH]1 + Cl | -24.4 | -24.0 |
| FC(F)(F)c1nc(Cl)c[nH]1 + C -> Cc1nc(Cl)c[nH]1 + FC(F)F | -0.8 | -3.1 |
| COC1CC(Cc2ccccc2)OC1=O + ClCl -> COC1CC(Cc2ccc(Cl)cc2)OC1=O + Cl | -29.9 | -28.8 |
| COC1CC(Cc2ccccc2)OC1=O + O[N+](=O)[O-] -> COC1CC(Cc2ccccc2[N+](=O)[O-])OC1=O + O | -28.5 | -26.7 |
| COC1CC(Cc2ccccc2)OC1=O + O[N+](=O)[O-] -> COC1CC(Cc2ccc([N+](=O)[O-])cc2)OC1=O + O | -30.4 | -28.8 |
| COC1CC(Cc2ccccc2)OC1=O + C -> COC1CC(C)OC1=O + Cc1ccccc1 | 3.0 | -0.4 |
| COC1CC(Cc2ccccc2)OC1=O + ClCl -> COC1C(=O)OC(Cc2ccccc2)C1Cl + Cl | -28.6 | -27.9 |
| COC1CC(Cc2ccccc2)OC1=O + ClCl -> COC1CC(Cl)(Cc2ccccc2)OC1=O + Cl | -32.3 | -31.5 |
| COC1CC(Cc2ccccc2)OC1=O + ClCl -> COC1CC(Cc2ccccc2Cl)OC1=O + Cl | -30.2 | -29.0 |
| COCC1CO1 + ClCl -> ClCOCC1CO1 + Cl | -32.3 | -31.7 |
| COCC1CO1 + C -> CC1CO1 + COC | 4.1 | 2.5 |
| COCC1CO1 + O -> COCC(O)CO | -24.8 | -14.1 |
| COCC1CO1 + ClCl -> COCC1(Cl)CO1 + Cl | -31.7 | -31.0 |
| CON1CC(S(C)(=O)=O)CC1=O + ClCl -> CON1CC(S(C)(=O)=O)C(Cl)C1=O + Cl | -26.0 | -25.6 |
| CON1CC(S(C)(=O)=O)CC1=O + ClCl -> CON1CC(S(=O)(=O)CCl)CC1=O + Cl | -22.5 | -22.1 |
| OB(O)Cc1ccccc1 + O[N+](=O)[O-] -> O=[N+]([O-])c1ccccc1CB(O)O + O | -30.3 | -28.0 |
| OB(O)Cc1ccccc1 + ClCl -> OB(O)C(Cl)c1ccccc1 + Cl | -27.2 | -26.5 |
| OB(O)Cc1ccccc1 + ClCl -> OB(O)Cc1ccc(Cl)cc1 + Cl | -29.2 | -28.7 |
| OB(O)Cc1ccccc1 + ClCl -> OB(O)Cc1cccc(Cl)c1 + Cl | -29.5 | -28.9 |
| OB(O)Cc1ccccc1 + O[N+](=O)[O-] -> O=[N+]([O-])c1cccc(CB(O)O)c1 + O | -30.2 | -28.7 |
| OB(O)Cc1ccccc1 + C -> CB(O)O + Cc1ccccc1 | 2.9 | -0.4 |